A distorted molecule: computed positions (Å) and forces (kcal/mol/Å, ±0.2); atoms in the order of the SMILES, hydrogens last

CC(=O)OCN(C)/C=C/Br:

Energy above the relaxed shape: 18.2 kcal/mol

20
positions, forces
C -0.535 -2.207 2.197 -3.5 -14.3 2.8
C -1.068 -1.157 1.271 -90.6 -155.3 -10.5
O -1.996 -1.298 0.516 -33.1 -19.4 -21.6
O -0.451 -0.149 1.376 134.6 224.6 19.3
C -0.767 1.085 0.527 -11.0 -20.4 -13.5
N -0.088 1.111 -0.715 -4.5 -3.9 12.7
C -0.546 0.232 -1.773 -1.1 -0.8 -1.9
C 1.262 1.418 -0.674 4.5 0.7 0.4
C 2.165 1.058 -1.592 -0.2 0.4 0.3
Br 3.950 1.646 -1.459 -0.8 -0.3 0.1
H 0.511 -2.395 1.966 -0.3 -0.4 -0.1
H -0.586 -1.850 3.224 -0.4 -0.3 -0.1
H -1.114 -3.116 2.086 0.6 -1.8 1.4
H -1.837 1.018 0.360 0.3 1.3 0.0
H -0.511 1.969 1.102 5.6 -11.0 8.7
H -0.081 -0.757 -1.715 -0.3 0.6 0.6
H -1.620 0.112 -1.694 -0.1 -0.6 0.5
H -0.300 0.676 -2.737 0.1 0.4 0.8
H 1.563 2.016 0.176 0.2 0.2 -0.2
H 1.966 0.451 -2.458 0.0 0.1 0.3